Relaxed molecules: calculated positions (Å); atoms in the order of the SMILES, hydrogens last

CC#C[C@H](N)C[C@H]1CO1

Triple bond: C2#C3

Angles: C1–C2–C3 180°, C2–C3–C4 179°, C3–C4–N5 114°, C3–C4–C6 111°, N5–C4–C6 109°, C4–C6–C7 112°, C6–C7–C8 121°, C6–C7–O9 115°, C8–C7–O9 59°, C7–C8–O9 59°, C7–O9–C8 61°

C4 [C@H]: H13, N5, C6 anticlockwise seen from C3

atom x y z
C1 -2.396 1.930 1.765
C2 -1.737 1.012 0.841
C3 -1.192 0.259 0.070
C4 -0.535 -0.689 -0.847
N5 -1.304 -1.915 -1.074
C6 0.856 -1.068 -0.340
C7 1.755 0.122 -0.200
C8 3.176 0.042 -0.522
O9 2.257 0.657 -1.430
H10 -3.200 1.428 2.301
H11 -2.821 2.777 1.230
H12 -1.688 2.312 2.499
H13 -0.411 -0.201 -1.816
H14 -2.206 -1.678 -1.469
H15 -1.495 -2.354 -0.182
H16 0.758 -1.566 0.628
H17 1.290 -1.774 -1.046
H18 1.435 0.884 0.502
H19 3.874 0.722 -0.051
H20 3.585 -0.902 -0.861

O=C/C=C/COO

Double bonds: O1=C2, C3=C4

Angles: O1–C2–C3 124°, C2–C3–C4 120°, C3–C4–C5 125°, C4–C5–O6 114°, C5–O6–O7 106°

C3=C4 E: C2 and C5 on opposite sides

atom x y z
O1 -0.805 -0.995 3.166
C2 -1.132 -0.525 2.100
C3 -0.195 -0.180 1.026
C4 -0.658 0.347 -0.110
C5 0.184 0.759 -1.274
O6 1.564 0.531 -1.095
O7 1.744 -0.911 -1.174
H8 -2.197 -0.323 1.875
H9 0.856 -0.370 1.187
H10 -1.725 0.509 -0.224
H11 -0.160 0.268 -2.187
H12 0.112 1.839 -1.422
H13 2.412 -0.946 -1.867

COC[C@](O)(C#N)Cc1ccc(OC)cc1

Triple bond: C6#N7
Aromatic bonds: C9:C10, C9:C16, C10:C11, C11:C12, C12:C15, C15:C16

Angles: C1–O2–C3 112°, O2–C3–C4 107°, C3–C4–O5 110°, C3–C4–C6 109°, C3–C4–C8 112°, O5–C4–C6 110°, O5–C4–C8 107°, C6–C4–C8 110°, C4–C6–N7 179°, C4–C8–C9 114°, C8–C9–C10 121°, C8–C9–C16 121°, C10–C9–C16 118°, C9–C10–C11 122°, C10–C11–C12 119°, C11–C12–O13 125°, C11–C12–C15 120°, O13–C12–C15 116°, C12–O13–C14 117°, C12–C15–C16 120°, C9–C16–C15 121°

atom x y z
C1 0.689 4.029 -0.849
O2 -0.261 3.499 0.051
C3 -0.504 2.132 -0.177
C4 -1.483 1.680 0.898
O5 -2.602 2.537 0.921
C6 -0.798 1.720 2.215
N7 -0.276 1.734 3.247
C8 -2.019 0.269 0.628
C9 -0.954 -0.772 0.422
C10 -0.615 -1.191 -0.859
C11 0.386 -2.136 -1.082
C12 1.065 -2.677 0.004
O13 2.056 -3.602 -0.090
C14 2.408 -4.032 -1.390
C15 0.732 -2.274 1.299
C16 -0.265 -1.337 1.502
H17 0.807 5.081 -0.607
H18 1.650 3.521 -0.741
H19 0.346 3.929 -1.883
H20 -0.968 1.979 -1.159
H21 0.420 1.550 -0.125
H22 -2.259 3.437 0.882
H23 -2.672 0.007 1.461
H24 -2.643 0.353 -0.261
H25 -1.145 -0.782 -1.710
H26 0.613 -2.440 -2.092
H27 2.762 -3.199 -1.999
H28 1.565 -4.514 -1.888
H29 3.210 -4.751 -1.260
H30 1.266 -2.711 2.131
H31 -0.509 -1.036 2.511

CC(=O)C/C=C/OCOc1ccccc1

Double bonds: C2=O3, C5=C6
Aromatic bonds: C10:C11, C10:C15, C11:C12, C12:C13, C13:C14, C14:C15

Angles: C1–C2–O3 122°, C1–C2–C4 116°, O3–C2–C4 122°, C2–C4–C5 113°, C4–C5–C6 121°, C5–C6–O7 128°, C6–O7–C8 117°, O7–C8–O9 114°, C8–O9–C10 118°, O9–C10–C11 115°, O9–C10–C15 124°, C11–C10–C15 120°, C10–C11–C12 120°, C11–C12–C13 120°, C12–C13–C14 119°, C13–C14–C15 121°, C10–C15–C14 119°

C5=C6 E: C4 and O7 on opposite sides

atom x y z
C1 0.114 -4.513 -3.104
C2 0.531 -3.517 -2.053
O3 1.392 -3.766 -1.239
C4 -0.200 -2.185 -2.068
C5 0.342 -1.204 -1.083
C6 0.808 -0.020 -1.475
O7 1.371 0.952 -0.698
C8 1.657 0.605 0.630
O9 0.519 0.472 1.433
C10 -0.138 1.617 1.805
C11 -1.107 1.453 2.792
C12 -1.823 2.550 3.244
C13 -1.577 3.817 2.719
C14 -0.614 3.968 1.732
C15 0.110 2.874 1.262
H16 0.367 -4.126 -4.093
H17 0.624 -5.457 -2.940
H18 -0.965 -4.660 -3.082
H19 -0.170 -1.787 -3.085
H20 -1.254 -2.407 -1.867
H21 0.350 -1.494 -0.044
H22 0.781 0.298 -2.509
H23 2.302 1.397 1.006
H24 2.153 -0.363 0.665
H25 -1.278 0.464 3.192
H26 -2.572 2.417 4.012
H27 -2.134 4.672 3.072
H28 -0.422 4.943 1.308
H29 0.830 3.004 0.468

C=C(C)C1CCCC1

Double bond: C1=C2

Angles: C1–C2–C3 121°, C1–C2–C4 123°, C3–C2–C4 115°, C2–C4–C5 118°, C2–C4–C8 114°, C5–C4–C8 102°, C4–C5–C6 103°, C5–C6–C7 105°, C6–C7–C8 106°, C4–C8–C7 105°

atom x y z
C1 1.542 -1.469 1.281
C2 0.789 -1.324 0.188
C3 0.399 -2.502 -0.658
C4 0.278 0.007 -0.285
C5 0.639 1.235 0.544
C6 -0.260 2.322 -0.040
C7 -1.585 1.600 -0.372
C8 -1.260 0.091 -0.344
H9 1.888 -2.447 1.589
H10 1.834 -0.628 1.891
H11 0.701 -2.347 -1.694
H12 -0.683 -2.639 -0.658
H13 0.860 -3.419 -0.296
H14 0.658 0.166 -1.302
H15 0.377 1.054 1.590
H16 1.699 1.485 0.502
H17 -0.401 3.164 0.636
H18 0.191 2.713 -0.954
H19 -2.355 1.839 0.360
H20 -1.966 1.910 -1.343
H21 -1.677 -0.441 -1.198
H22 -1.665 -0.370 0.558

O=C1C=C(OC(F)(F)F)C(=O)O1

Double bonds: O1=C2, C3=C4, C10=O11

Angles: O1–C2–C3 130°, O1–C2–O12 122°, C3–C2–O12 109°, C2–C3–C4 106°, C3–C4–O5 134°, C3–C4–C10 110°, O5–C4–C10 116°, C4–O5–C6 117°, O5–C6–F7 107°, O5–C6–F8 111°, O5–C6–F9 111°, F7–C6–F8 109°, F7–C6–F9 109°, F8–C6–F9 108°, C4–C10–O11 129°, C4–C10–O12 107°, O11–C10–O12 124°, C2–O12–C10 109°

atom x y z
O1 2.764 1.831 -0.268
C2 1.636 1.492 -0.115
C3 1.045 0.140 -0.162
C4 -0.259 0.293 0.072
O5 -1.302 -0.553 0.154
C6 -1.047 -1.887 -0.024
F7 -2.187 -2.517 0.096
F8 -0.193 -2.341 0.883
F9 -0.535 -2.126 -1.223
C10 -0.564 1.741 0.280
O11 -1.607 2.256 0.510
O12 0.623 2.414 0.155
H13 1.626 -0.742 -0.357